Geometry (computed, gas phase, Å, at the energy minimum):

**O=C(/C=C/C[N+](=O)[O-])CBr, C5H6BrNO3**

Rotational constants (GHz): 1.598, 0.388, 0.334

16
O=C(/C=C/C[N+](=O)[O-])CBr C5H6BrNO3
H -0.9359 -1.7919 -0.0077
C -0.9409 0.3528 -1.6626
N 0.0560 0.7688 -2.7092
H 1.7178 0.4342 1.6482
O 0.8967 1.5905 -2.3830
C -0.3877 -0.9379 0.3706
H 0.2484 1.0512 0.0432
C -0.2875 0.1917 -0.3343
H -1.4013 -0.5586 -2.0267
Br -0.1479 1.3343 3.0182
C 0.2235 -1.1513 1.7011
H 1.5674 -0.4537 3.1959
O -0.0670 0.2755 -3.8158
C 1.0379 -0.0494 2.3423
O 0.0943 -2.2157 2.2686
H -1.6739 1.1592 -1.6488

**O=C(/C=C/C[N+](=O)[O-])CCc1ccccc1, C12H13NO3**

Rotational constants (GHz): 0.721, 0.467, 0.357

29
O=C(/C=C/C[N+](=O)[O-])CCc1ccccc1 C12H13NO3
C 0.5264 0.7218 1.4745
C -0.6607 -1.1542 -2.5585
H -2.6366 -0.6829 -0.7721
H -0.8774 -0.4387 2.6056
H 2.0929 1.5883 0.2903
C -0.2397 2.0087 1.6133
H -1.6532 3.2177 0.5072
H 0.2667 -2.5880 2.1917
O 1.6516 -1.0091 -2.6700
H -1.3670 -1.9553 -2.3733
C 2.3349 -0.5357 0.4667
C -1.8760 0.0890 -0.7952
C 1.6922 0.6729 0.7099
C -0.8324 -0.0045 -1.6231
O -3.1151 1.1554 0.8612
H 2.3079 -2.6581 0.7915
O 0.7982 -2.8847 -1.9874
N 0.7129 -1.7382 -2.3910
H -0.4526 2.4068 -0.5065
H -0.8989 1.9617 2.4799
C -1.0962 2.2928 0.3645
H 0.4456 2.8439 1.7601
C -2.1111 1.1874 0.1732
C 1.8191 -1.7161 0.9936
C 0.0282 -0.4637 2.0126
H 3.2269 -0.5599 -0.1426
C 0.6697 -1.6755 1.7749
H -0.6995 -0.8294 -3.5968
H -0.0565 0.7476 -1.6544